Relaxed molecules: calculated positions (Å); atoms in no particular order

atom x y z
N1 1.950 -2.413 -1.705
H2 0.029 -1.854 0.721
O3 -0.296 0.841 2.361
H4 -1.351 -0.449 -0.970
C5 -1.291 1.457 0.135
H6 -1.023 2.483 -0.113
C7 -0.711 0.426 -0.871
H8 1.611 -1.283 1.222
C9 0.894 -1.274 0.401
H10 -0.456 0.798 -1.857
C11 -0.327 0.878 1.165
C12 1.490 -1.927 -0.763
C13 0.481 0.153 0.084
H14 1.348 0.755 -0.194
H15 -2.348 1.409 0.385

Bonds of each atom but hydrogen, with their lengths:
N1: C12 1.155
O3: C11 1.197
C5: H6 1.089, C7 1.553, C11 1.525, H15 1.087
C7: H4 1.089, C5 1.553, H10 1.084, C13 1.552
C9: H2 1.090, H8 1.090, C12 1.462, C13 1.519
C11: O3 1.197, C5 1.525, C13 1.532
C12: N1 1.155, C9 1.462
C13: C7 1.552, C9 1.519, C11 1.532, H14 1.092

Double bond: O3=C11
Triple bond: N1#C12

SMILES: N#CC[C@H]1CCC1=O

Atoms in the order of the SMILES: N1, C12, C9, C13, C7, C5, C11, O3

atom x y z
H1 -2.232 -0.031 -2.962
C2 -0.920 0.013 -1.184
H3 1.366 1.291 -0.700
H4 -1.095 1.075 -1.029
C5 -1.297 -0.339 1.288
H6 1.242 -1.052 1.263
H7 -0.270 1.601 1.272
C8 -0.516 -0.774 0.022
N9 3.719 1.410 1.385
H10 -1.401 -1.161 1.993
C11 -1.589 -0.617 -2.320
C12 2.889 1.002 0.690
H13 2.239 -0.216 -0.879
H14 0.178 0.655 2.700
C15 1.814 0.466 -0.145
C16 -0.120 0.592 1.657
C17 0.769 -0.240 0.708
O18 -0.200 -0.276 -2.389
H19 -1.794 -1.680 -2.278
H20 -0.513 -1.834 -0.226
H21 -2.273 0.119 1.131

Bonds of each atom but hydrogen, with their lengths:
C2: H4 1.087, C8 1.496, C11 1.461, O18 1.433
C5: C8 1.550, H10 1.088, C16 1.545, H21 1.089
C8: C2 1.496, C5 1.550, C17 1.551, H20 1.089
N9: C12 1.157
C11: H1 1.081, C2 1.461, O18 1.432, H19 1.083
C12: N9 1.157, C15 1.463
C15: H3 1.091, C12 1.463, H13 1.088, C17 1.523
C16: C5 1.545, H7 1.090, H14 1.087, C17 1.544
C17: H6 1.091, C8 1.551, C15 1.523, C16 1.544
O18: C2 1.433, C11 1.432

Triple bond: N9#C12

SMILES: N#CC[C@H]1CC[C@H]1[C@@H]1CO1

Atoms in the order of the SMILES: N9, C12, C15, C17, C16, C5, C8, C2, C11, O18

atom x y z
O1 -0.385 1.080 0.579
H2 0.233 2.991 2.202
C3 0.318 0.921 1.737
H4 -1.053 2.033 2.917
C5 -0.664 -1.156 -0.248
H6 0.296 -2.247 -3.301
C7 0.145 -1.593 -2.455
H8 1.087 0.105 -3.376
O9 1.065 0.005 1.937
C10 0.009 2.040 2.681
C11 -0.178 0.135 -0.415
H12 0.596 1.922 3.584
N13 0.431 0.585 -1.489
C14 -0.493 -2.039 -1.301
H15 -1.145 -1.445 0.673
H16 -0.850 -3.055 -1.223
C17 0.586 -0.280 -2.500

Bonds of each atom but hydrogen, with their lengths:
O1: C3 1.364, C11 1.387
C3: O1 1.364, O9 1.199, C10 1.496
C5: C11 1.390, C14 1.385, H15 1.078
C7: H6 1.080, C14 1.392, C17 1.386
O9: C3 1.199
C10: H2 1.088, C3 1.496, H4 1.088, H12 1.083
C11: O1 1.387, C5 1.390, N13 1.314
N13: C11 1.314, C17 1.340
C14: C5 1.385, C7 1.392, H16 1.080
C17: C7 1.386, H8 1.080, N13 1.340

Double bond: C3=O9
Aromatic bonds: C5:C11, C5:C14, C7:C14, C7:C17, C11:N13, N13:C17

SMILES: CC(=O)Oc1ccccn1

Atoms in the order of the SMILES: C10, C3, O9, O1, C11, C5, C14, C7, C17, N13